**Conformers of CC(=O)Cc1cccc(-c2ccc(C#N)cc2)c1, calculated (gas phase, atoms numbered as in the SMILES, hydrogens last, ±0.004 eV)**

conformer: shape, energy above the lowest (eV)
1: C1-C2-C4-C5 83°; C2-C4-C5-C6 -112°; C8-C9-C10-C11 142°, 0.000
2: C1-C2-C4-C5 77°; C2-C4-C5-C6 64°; C8-C9-C10-C11 141°, 0.011
3: C1-C2-C4-C5 70°; C2-C4-C5-C6 -112°; C8-C9-C10-C11 38°, 0.013
4: C1-C2-C4-C5 163°; C2-C4-C5-C6 -116°; C8-C9-C10-C11 -38°, 0.022